**Isomers (computed, gas phase, 298.15 K, ±0.9 kJ/mol)**

**C15H17FO**

isomer: relative enthalpy (kJ/mol)
C=C[C@@H](O/C=C/c1ccc(F)cc1)C1CCC1: 6
C=C[C@@H](O/C=C\c1ccc(F)cc1)C1CCC1: 0

**C5H6BrNO**

CC#C/C(CBr)=N/O: 6
CC#C/C(CBr)=N\O: 0